Computed dissociation curves (isolated molecules, molecules kept rigid in the shapes that they have in contact, zero with the same shapes far apart, from a machine-learned potential, ±0.4 kJ/mol)

**C=CC/C=C/C and dimethyl sulfide (CSC), C···S**

| distance (Å) | energy (kJ/mol) |
| --- | --- |
| 3.51 | -9.0 |
| 3.71 | -14.8 |
| 3.91 | -16.2 |
| 4.11 | -15.4 |
| 4.31 | -13.6 |
| 4.61 | -10.6 |
| 4.91 | -7.9 |
| 5.41 | -4.8 |
| 5.91 | -3.0 |
| 6.91 | -1.2 |
| 7.91 | -0.6 |
| 9.91 | -0.2 |

**thiophene (c1ccsc1) and chloroform (ClC(Cl)Cl), S···Cl**

| distance (Å) | energy (kJ/mol) |
| --- | --- |
| 3.71 | -12.5 |
| 3.91 | -20.1 |
| 4.11 | -21.9 |
| 4.31 | -20.9 |
| 4.51 | -18.6 |
| 4.81 | -14.8 |
| 5.11 | -11.3 |
| 5.61 | -7.1 |
| 6.11 | -4.5 |
| 7.11 | -1.9 |
| 8.11 | -0.9 |
| 10.11 | -0.3 |

**acetyl chloride (CC(=O)Cl) and thiophene (c1ccsc1), Cl···C**

| distance (Å) | energy (kJ/mol) |
| --- | --- |
| 3.24 | -10.7 |
| 3.44 | -18.1 |
| 3.64 | -19.7 |
| 3.84 | -18.7 |
| 4.04 | -16.6 |
| 4.34 | -13.1 |
| 4.64 | -10.0 |
| 5.14 | -6.3 |
| 5.64 | -4.0 |
| 6.64 | -1.7 |
| 7.64 | -0.9 |
| 9.64 | -0.3 |

**[C-]#[N+]CC(C)C and tetrahydrofuran (C1CCOC1), C···O**

| distance (Å) | energy (kJ/mol) |
| --- | --- |
| 2.75 | -11.0 |
| 2.95 | -23.1 |
| 3.15 | -25.8 |
| 3.35 | -24.4 |
| 3.55 | -21.5 |
| 3.85 | -16.7 |
| 4.15 | -12.8 |
| 4.65 | -8.2 |
| 5.15 | -5.4 |
| 6.15 | -2.6 |
| 7.15 | -1.5 |
| 9.15 | -0.6 |

**C=C/C=C/N and hydrogen sulfide (S), C···S**

| distance (Å) | energy (kJ/mol) |
| --- | --- |
| 3.35 | -7.1 |
| 3.55 | -14.3 |
| 3.75 | -16.0 |
| 3.95 | -15.1 |
| 4.15 | -13.2 |
| 4.45 | -10.2 |
| 4.75 | -7.6 |
| 5.25 | -4.7 |
| 5.75 | -2.9 |
| 6.75 | -1.3 |
| 7.75 | -0.7 |
| 9.75 | -0.3 |

**CC(=O)C(C)=S and benzene (c1ccccc1), C···C**

| distance (Å) | energy (kJ/mol) |
| --- | --- |
| 2.93 | -9.2 |
| 3.13 | -17.5 |
| 3.33 | -19.4 |
| 3.53 | -18.3 |
| 3.73 | -16.1 |
| 4.03 | -12.4 |
| 4.33 | -9.2 |
| 4.83 | -5.6 |
| 5.33 | -3.4 |
| 6.33 | -1.5 |
| 7.33 | -0.7 |
| 9.33 | -0.2 |